Enthalpies of isomers of C6H9FN2O2, calculated (gas phase, 298.15 K, machine-learned potential, ±0.9 kJ/mol):

isomer	ΔH relative to the lowest isomer listed (kJ/mol)
NC[C@H]1C(=O)NC(=O)[C@@H]1CF	0
NC[C@H]1C(=O)NC(=O)[C@H]1CF	7